Conformers, computed (gas phase, atoms numbered as in the SMILES, hydrogens last, ±0.4 kJ/mol)

**CCc1cc(OC)no1**

conformer: shape | ΔE (kJ/mol)
1: C1-C2-C3-C4 -115°; C4-C5-O6-C7 180° | 0.00
2: C1-C2-C3-C4 -1°; C4-C5-O6-C7 -1° | 16.10
3: C1-C2-C3-C4 -114°; C4-C5-O6-C7 1° | 16.56

**CN(C)c1cc(CN)no1**

1: C1-N2-C4-C5 -153°; C5-C6-C7-N8 48°; C6-C7-N8-H20 -177° | 0.00
2: C1-N2-C4-C5 13°; C5-C6-C7-N8 45°; C6-C7-N8-H20 -177° | 0.07
3: C1-N2-C4-C5 14°; C5-C6-C7-N8 -70°; C6-C7-N8-H20 58° | 0.53
4: C1-N2-C4-C5 14°; C5-C6-C7-N8 117°; C6-C7-N8-H20 56° | 3.58

**COC(=O)c1cc(C(C)(C)C)no1**

1: C1-O2-C3-O4 0°; O2-C3-C5-C6 178°; C6-C7-C8-C9 56° | 0.00
2: C1-O2-C3-O4 0°; O2-C3-C5-C6 0°; C6-C7-C8-C9 -180° | 1.93
3: C1-O2-C3-O4 0°; O2-C3-C5-C6 0°; C6-C7-C8-C9 -107° | 4.48

**COC(=O)c1cc(C=O)no1**

1: C1-O2-C3-O4 0°; O2-C3-C5-C6 -179°; C6-C7-C8-O9 0° | 0.00
2: C1-O2-C3-O4 0°; O2-C3-C5-C6 1°; C6-C7-C8-O9 0° | 1.10
3: C1-O2-C3-O4 0°; O2-C3-C5-C6 180°; C6-C7-C8-O9 179° | 17.53

**COC(=O)c1cc(CN)on1**

1: C1-O2-C3-O4 0°; O2-C3-C5-C6 -179°; C6-C7-C8-N9 115°; C7-C8-N9-H18 -57° | 0.00
2: C1-O2-C3-O4 0°; O2-C3-C5-C6 178°; C6-C7-C8-N9 14°; C7-C8-N9-H18 71° | 1.97
3: C1-O2-C3-O4 0°; O2-C3-C5-C6 4°; C6-C7-C8-N9 -113°; C7-C8-N9-H18 56° | 4.85
4: C1-O2-C3-O4 0°; O2-C3-C5-C6 1°; C6-C7-C8-N9 14°; C7-C8-N9-H18 72° | 6.32

**COC(=O)c1cc(Cc2ccccc2)on1**

1: C1-O2-C3-O4 0°; O2-C3-C5-C6 -179°; C6-C7-C8-C9 99°; C7-C8-C9-C10 79° | 0.00
2: C1-O2-C3-O4 0°; O2-C3-C5-C6 178°; C6-C7-C8-C9 107°; C7-C8-C9-C10 -90° | 0.12
3: C1-O2-C3-O4 0°; O2-C3-C5-C6 -180°; C6-C7-C8-C9 109°; C7-C8-C9-C10 101° | 0.27
4: C1-O2-C3-O4 0°; O2-C3-C5-C6 0°; C6-C7-C8-C9 -1°; C7-C8-C9-C10 -90° | 1.39
5: C1-O2-C3-O4 0°; O2-C3-C5-C6 0°; C6-C7-C8-C9 109°; C7-C8-C9-C10 -72° | 5.31